**Bond lengths and angles of C[C@]1(F)CCc2c(/C=N\O)cccc2O1, calculated (gas phase, atoms numbered as in the SMILES, hydrogens last)**

{"bond": "C1-C2", "length_angstrom": 1.504}
{"bond": "C2-F3", "length_angstrom": 1.394}
{"bond": "C2-C4", "length_angstrom": 1.512}
{"bond": "C4-C5", "length_angstrom": 1.520}
{"bond": "C5-C6", "length_angstrom": 1.506}
{"bond": "C6:C7", "length_angstrom": 1.408}
{"bond": "C7-C8", "length_angstrom": 1.473}
{"bond": "C8=N9", "length_angstrom": 1.281}
{"bond": "N9-O10", "length_angstrom": 1.399}
{"bond": "C7:C11", "length_angstrom": 1.394}
{"bond": "C11:C12", "length_angstrom": 1.390}
{"bond": "C12:C13", "length_angstrom": 1.385}
{"bond": "C13:C14", "length_angstrom": 1.390}
{"bond": "C14-O15", "length_angstrom": 1.377}
{"bond": "O15-C2", "length_angstrom": 1.394}
{"bond": "C14:C6", "length_angstrom": 1.392}

{"angle": "C1-C2-F3", "value_degrees": 107.9}
{"angle": "C1-C2-C4", "value_degrees": 115.1}
{"angle": "C1-C2-O15", "value_degrees": 107.2}
{"angle": "F3-C2-C4", "value_degrees": 107.1}
{"angle": "F3-C2-O15", "value_degrees": 107.5}
{"angle": "C4-C2-O15", "value_degrees": 111.8}
{"angle": "C2-C4-C5", "value_degrees": 110.0}
{"angle": "C4-C5-C6", "value_degrees": 110.2}
{"angle": "C5-C6-C7", "value_degrees": 122.3}
{"angle": "C5-C6-C14", "value_degrees": 119.5}
{"angle": "C7-C6-C14", "value_degrees": 118.2}
{"angle": "C6-C7-C8", "value_degrees": 117.5}
{"angle": "C6-C7-C11", "value_degrees": 120.4}
{"angle": "C8-C7-C11", "value_degrees": 121.9}